**Electron affinities of radicals, computed (gas phase, 298.15 K, machine-learned potential, ±0.02 eV)**

radical,anion,electron affinity (eV)
[C]#CCNC(=O)C(N)N(C)C,[C-]#CCNC(=O)C(N)N(C)C,3.314
C#CC[N]C(=O)C(N)N(C)C,C#CC[N-]C(=O)C(N)N(C)C,3.231
C#CCNC(=O)[C](N)N(C)C,C#CCNC(=O)[C-](N)N(C)C,1.048
C#CCNC(=O)C([NH])N(C)C,C#CCNC(=O)C([NH-])N(C)C,1.704